## Computed isomers (gas phase, 298.15 K)

### C7H14F2N2S (±0.9 kJ/mol)

isomer: enthalpy above the lowest of these (kJ/mol)
- CS[C@@H]1C[C@H](C(F)F)N[C@H](N)C1: 0
- CS[C@H]1C[C@H](C(F)F)N[C@H](N)C1: 3
- CS[C@H]1C[C@H](N)N[C@@H](C(F)F)C1: 6
- CS[C@H]1C[C@@H](N)N[C@H](C(F)F)C1: 18

### C8H13F (±0.8 kJ/mol)

- CC(C)[C@H]1C[C@@H]1/C=C\F: 0
- CC(C)[C@H]1C[C@H]1/C=C\F: 4
- CC(C)[C@H]1C[C@@H]1/C=C/F: 6
- CC(C)[C@H]1C[C@H]1/C=C/F: 7

### C5H7NO3S (±1.9 kJ/mol)

- COC(=O)CC(=O)/N=C/S: 0
- CS(=O)(=O)CC(=O)CC#N: 48
- CS(=O)(=O)/C=C\[C@H](O)C#N: 132
- CS(=O)(=O)CO/C=C\C#N: 137
- C[S@](=O)CC(=O)/N=C/C=O: 137
- O=C(/C=C\C[N+](=O)[O-])CS: 304
- O=C(/C=C/CS)C[N+](=O)[O-]: 311
- C=C[C@H](O/C=C\S)[N+](=O)[O-]: 393

### C5H8FN (±0.7 kJ/mol)

- C=C/C(CF)=N\C: 0
- C=C/C(CF)=N/C: 7

### C6H8F3NO2 (±0.9 kJ/mol)

- CC(=O)N[C@H](O)/C=C/C(F)(F)F: 0
- CC(=O)N[C@H](O)/C=C\C(F)(F)F: 14

### C7H11ClO2 (±1.9 kJ/mol)

- COC(=O)[C@H]1CCC[C@@H]1Cl: 0
- O=C1CC[C@H](Cl)C[C@H]1CO: 11
- CO[C@H]1CCC(=O)[C@H](Cl)C1: 70
- C=C[C@H](CC)OC(=O)CCl: 73

### C6H8N2O4 (±0.9 kJ/mol)

- COC(=O)[C@H]1C(=O)NC(=O)[C@@H]1N: 0
- COC(=O)[C@H]1C(=O)NC(=O)[C@H]1N: 1

### C6H8F3N (±0.8 kJ/mol)

- N[C@H]1C[C@H]1/C=C/C(F)(F)F: 0
- N[C@H]1C[C@@H]1/C=C/C(F)(F)F: 4
- N[C@H]1C[C@H]1/C=C\C(F)(F)F: 8
- N[C@H]1C[C@@H]1/C=C\C(F)(F)F: 8